# Isomers (calculated, isolated molecules, 298.15 K, from a machine-learned potential, ±1 kJ/mol)

## C9H12O3

isomer: enthalpy above the lowest of these (kJ/mol)
O=C(/C=C/[C@H]1CO1)OCC1CC1: 0
O=C(/C=C\[C@H]1CO1)OCC1CC1: 3

## C14H17NO2S

C=C[C@H](C[C@@H](C=C)c1ccc([N+](=O)[O-])cc1)SC: 0
C=C[C@@H](C[C@@H](C=C)SC)c1ccc([N+](=O)[O-])cc1: 4